**Conformers (calculated, isolated molecules, atoms numbered as in the SMILES, hydrogens last, from a machine-learned potential, ±0.4 kJ/mol)**

**C=CC/C=C\C[S@](C)=O**

conformer	shape	relative energy (kJ/mol)
1	C1-C2-C3-C4 -114°; C2-C3-C4-C5 -117°; C4-C5-C6-S7 84°; C5-C6-S7-C8 55°	0.00
2	C1-C2-C3-C4 -6°; C2-C3-C4-C5 113°; C4-C5-C6-S7 -125°; C5-C6-S7-C8 61°	3.61
3	C1-C2-C3-C4 10°; C2-C3-C4-C5 -101°; C4-C5-C6-S7 -116°; C5-C6-S7-C8 62°	4.80
4	C1-C2-C3-C4 -115°; C2-C3-C4-C5 -119°; C4-C5-C6-S7 115°; C5-C6-S7-C8 -71°	5.00
5	C1-C2-C3-C4 -118°; C2-C3-C4-C5 -115°; C4-C5-C6-S7 -113°; C5-C6-S7-C8 64°	5.20

**CC(C)CC(=O)C(=O)CB(O)O**

conformer	shape	relative energy (kJ/mol)
1	C1-C2-C4-C5 177°; C2-C4-C5-O6 -83°; C4-C5-C7-O8 24°; C5-C7-C9-B10 -77°; C7-C9-B10-O11 -123°; hydrogen bond O12-H···O6 1.88 Å	0.00
2	C1-C2-C4-C5 -60°; C2-C4-C5-O6 -66°; C4-C5-C7-O8 -11°; C5-C7-C9-B10 75°; C7-C9-B10-O11 -61°; hydrogen bond O11-H···O6 1.91 Å	0.12
3	C1-C2-C4-C5 -61°; C2-C4-C5-O6 -67°; C4-C5-C7-O8 -9°; C5-C7-C9-B10 77°; C7-C9-B10-O11 -66°; hydrogen bond O11-H···O6 1.95 Å	9.70

**C=C[C@H](S/C=C\Cc1ccccc1)C(C)=O**

conformer	shape	relative energy (kJ/mol)
1	C1-C2-C3-S4 -106°; C2-C3-S4-C5 -63°; C3-S4-C5-C6 -127°; C5-C6-C7-C8 120°; C6-C7-C8-C9 -39°	0.00
2	C1-C2-C3-S4 118°; C2-C3-S4-C5 -63°; C3-S4-C5-C6 -134°; C5-C6-C7-C8 119°; C6-C7-C8-C9 -42°	1.65
3	C1-C2-C3-S4 -120°; C2-C3-S4-C5 -178°; C3-S4-C5-C6 156°; C5-C6-C7-C8 106°; C6-C7-C8-C9 -72°	2.61
4	C1-C2-C3-S4 -124°; C2-C3-S4-C5 175°; C3-S4-C5-C6 -157°; C5-C6-C7-C8 -100°; C6-C7-C8-C9 -92°	3.56
5	C1-C2-C3-S4 114°; C2-C3-S4-C5 -63°; C3-S4-C5-C6 133°; C5-C6-C7-C8 -121°; C6-C7-C8-C9 -129°	4.03